**Conformers, calculated (gas phase, atoms numbered as in the SMILES, hydrogens last, ±0.004 eV)**

**CP(C)[C@H]1C[C@@H](C#Cn2cnnc2)C1**

| conformer | shape | energy above the lowest (eV) |
| --- | --- | --- |
| 1 | C1-P2-C4-C5 179° | 0.000 |
| 2 | C1-P2-C4-C5 -44° | 0.028 |

**CP(C)[C@H]1C[C@H](C#Cn2cnnc2)C1**

| conformer | shape | energy above the lowest (eV) |
| --- | --- | --- |
| 1 | C1-P2-C4-C5 -178° | 0.000 |
| 2 | C1-P2-C4-C5 78° | 0.036 |
| 3 | C1-P2-C4-C5 180° | 0.041 |
| 4 | C1-P2-C4-C5 -63° | 0.049 |
| 5 | C1-P2-C4-C5 -167° | 0.069 |